Conformers of C=CCCC(=O)C[C@H](O)C1CCC1 (computed, gas phase, atoms numbered as in the SMILES, hydrogens last, ±0.4 kJ/mol)

| conformer | shape | relative energy (kJ/mol) |
| --- | --- | --- |
| 1 | C1-C2-C3-C4 115°; C2-C3-C4-C5 68°; C3-C4-C5-O6 11°; C4-C5-C7-C8 -166°; C5-C7-C8-O9 -62°; hydrogen bond O9-H···O6 2.06 Å | 0.0 |
| 2 | C1-C2-C3-C4 -119°; C2-C3-C4-C5 -178°; C3-C4-C5-O6 0°; C4-C5-C7-C8 -171°; C5-C7-C8-O9 -62°; hydrogen bond O9-H···O6 2.08 Å | 0.8 |
| 3 | C1-C2-C3-C4 -115°; C2-C3-C4-C5 -69°; C3-C4-C5-O6 -13°; C4-C5-C7-C8 177°; C5-C7-C8-O9 -61°; hydrogen bond O9-H···O6 2.15 Å | 1.0 |
| 4 | C1-C2-C3-C4 -119°; C2-C3-C4-C5 -178°; C3-C4-C5-O6 4°; C4-C5-C7-C8 -171°; C5-C7-C8-O9 -61°; hydrogen bond O9-H···O6 2.06 Å | 4.3 |
| 5 | C1-C2-C3-C4 -108°; C2-C3-C4-C5 66°; C3-C4-C5-O6 55°; C4-C5-C7-C8 170°; C5-C7-C8-O9 57°; hydrogen bond O9-H···O6 2.05 Å | 4.7 |